Electron affinities of radicals, calculated (gas phase, 298.15 K, from a machine-learned potential, ±0.02 eV)

radical: anion; electron affinity (eV)
- C=CCC(C)(C)C[NH]: C=CCC(C)(C)C[NH-]; 0.952
- [CH2]C(=O)C(C)(C)CC=C: C=CCC(C)(C)C([CH2-])=O; 2.057
- C=CCC(C)(C)C([NH])=O: C=CCC(C)(C)C([NH-])=O; 2.970